Bond dissociation enthalpy by substituent (calculated, gas phase, 298.15 K, ±2 kJ/mol)

{"substituent": "vinyl", "molecule": "C=CCNC(=O)CS", "product": "[CH2]C=C + [NH]C(=O)CS", "bond_dissociation_enthalpy_kj_per_mol": 346}
{"substituent": "ethynyl", "molecule": "C#CCNC(=O)CS", "product": "C#C[CH2] + [NH]C(=O)CS", "bond_dissociation_enthalpy_kj_per_mol": 352}
{"substituent": "4-cyanophenyl", "molecule": "N#Cc1ccc(CNC(=O)CS)cc1", "product": "[CH2]c1ccc(C#N)cc1 + [NH]C(=O)CS", "bond_dissociation_enthalpy_kj_per_mol": 354}
{"substituent": "phenyl", "molecule": "O=C(CS)NCc1ccccc1", "product": "[NH]C(=O)CS + [CH2]c1ccccc1", "bond_dissociation_enthalpy_kj_per_mol": 358}
{"substituent": "cyano", "molecule": "N#CCNC(=O)CS", "product": "[CH2]C#N + [NH]C(=O)CS", "bond_dissociation_enthalpy_kj_per_mol": 363}
{"substituent": "methylthio", "molecule": "CSCNC(=O)CS", "product": "[CH2]SC + [NH]C(=O)CS", "bond_dissociation_enthalpy_kj_per_mol": 379}
{"substituent": "formyl", "molecule": "O=CCNC(=O)CS", "product": "[CH2]C=O + [NH]C(=O)CS", "bond_dissociation_enthalpy_kj_per_mol": 380}
{"substituent": "silyl", "molecule": "O=C(CS)NC[SiH3]", "product": "[NH]C(=O)CS + [CH2][SiH3]", "bond_dissociation_enthalpy_kj_per_mol": 385}
{"substituent": "mercapto", "molecule": "O=C(CS)NCS", "product": "[NH]C(=O)CS + [CH2]S", "bond_dissociation_enthalpy_kj_per_mol": 385}
{"substituent": "dimethylamino", "molecule": "CN(C)CNC(=O)CS", "product": "[CH2]N(C)C + [NH]C(=O)CS", "bond_dissociation_enthalpy_kj_per_mol": 386}
{"substituent": "acetyl", "molecule": "CC(=O)CNC(=O)CS", "product": "[CH2]C(C)=O + [NH]C(=O)CS", "bond_dissociation_enthalpy_kj_per_mol": 389}
{"substituent": "carboxy", "molecule": "O=C(O)CNC(=O)CS", "product": "[CH2]C(=O)O + [NH]C(=O)CS", "bond_dissociation_enthalpy_kj_per_mol": 389}
{"substituent": "methoxycarbonyl", "molecule": "COC(=O)CNC(=O)CS", "product": "[CH2]C(=O)OC + [NH]C(=O)CS", "bond_dissociation_enthalpy_kj_per_mol": 392}
{"substituent": "amino", "molecule": "NCNC(=O)CS", "product": "[CH2]N + [NH]C(=O)CS", "bond_dissociation_enthalpy_kj_per_mol": 394}
{"substituent": "acetamido", "molecule": "CC(=O)NCNC(=O)CS", "product": "[CH2]NC(C)=O + [NH]C(=O)CS", "bond_dissociation_enthalpy_kj_per_mol": 398}
{"substituent": "cyclopropyl", "molecule": "O=C(CS)NCC1CC1", "product": "[NH]C(=O)CS + [CH2]C1CC1", "bond_dissociation_enthalpy_kj_per_mol": 399}
{"substituent": "carbamoyl", "molecule": "NC(=O)CNC(=O)CS", "product": "[CH2]C(N)=O + [NH]C(=O)CS", "bond_dissociation_enthalpy_kj_per_mol": 401}
{"substituent": "chloro", "molecule": "O=C(CS)NCCl", "product": "[NH]C(=O)CS + [CH2]Cl", "bond_dissociation_enthalpy_kj_per_mol": 402}
{"substituent": "H", "molecule": "CNC(=O)CS", "product": "[CH3] + [NH]C(=O)CS", "bond_dissociation_enthalpy_kj_per_mol": 404}
{"substituent": "bromo", "molecule": "O=C(CS)NCBr", "product": "[NH]C(=O)CS + [CH2]Br", "bond_dissociation_enthalpy_kj_per_mol": 408}
{"substituent": "methyl", "molecule": "CCNC(=O)CS", "product": "[CH2]C + [NH]C(=O)CS", "bond_dissociation_enthalpy_kj_per_mol": 408}
{"substituent": "methoxy", "molecule": "COCNC(=O)CS", "product": "[CH2]OC + [NH]C(=O)CS", "bond_dissociation_enthalpy_kj_per_mol": 409}
{"substituent": "ethyl", "molecule": "CCCNC(=O)CS", "product": "[CH2]CC + [NH]C(=O)CS", "bond_dissociation_enthalpy_kj_per_mol": 410}
{"substituent": "aminomethyl", "molecule": "NCCNC(=O)CS", "product": "[CH2]CN + [NH]C(=O)CS", "bond_dissociation_enthalpy_kj_per_mol": 413}
{"substituent": "nitro", "molecule": "O=C(CS)NC[N+](=O)[O-]", "product": "[NH]C(=O)CS + [CH2][N+](=O)[O-]", "bond_dissociation_enthalpy_kj_per_mol": 413}
{"substituent": "isopropyl", "molecule": "CC(C)CNC(=O)CS", "product": "[CH2]C(C)C + [NH]C(=O)CS", "bond_dissociation_enthalpy_kj_per_mol": 413}
{"substituent": "trifluoromethyl", "molecule": "O=C(CS)NCC(F)(F)F", "product": "[NH]C(=O)CS + [CH2]C(F)(F)F", "bond_dissociation_enthalpy_kj_per_mol": 413}
{"substituent": "tert-butyl", "molecule": "CC(C)(C)CNC(=O)CS", "product": "[CH2]C(C)(C)C + [NH]C(=O)CS", "bond_dissociation_enthalpy_kj_per_mol": 416}
{"substituent": "hydroxy", "molecule": "O=C(CS)NCO", "product": "[NH]C(=O)CS + [CH2]O", "bond_dissociation_enthalpy_kj_per_mol": 416}
{"substituent": "hydroxymethyl", "molecule": "O=C(CS)NCCO", "product": "[NH]C(=O)CS + [CH2]CO", "bond_dissociation_enthalpy_kj_per_mol": 418}
{"substituent": "benzyl", "molecule": "O=C(CS)NCCc1ccccc1", "product": "[NH]C(=O)CS + [CH2]Cc1ccccc1", "bond_dissociation_enthalpy_kj_per_mol": 420}
{"substituent": "acetoxy", "molecule": "CC(=O)OCNC(=O)CS", "product": "[CH2]OC(C)=O + [NH]C(=O)CS", "bond_dissociation_enthalpy_kj_per_mol": 420}
{"substituent": "methylsulfonyl", "molecule": "CS(=O)(=O)CNC(=O)CS", "product": "[CH2]S(C)(=O)=O + [NH]C(=O)CS", "bond_dissociation_enthalpy_kj_per_mol": 422}
{"substituent": "fluoro", "molecule": "O=C(CS)NCF", "product": "[NH]C(=O)CS + [CH2]F", "bond_dissociation_enthalpy_kj_per_mol": 428}
{"substituent": "2-hydroxyethyl", "molecule": "O=C(CS)NCCCO", "product": "[NH]C(=O)CS + [CH2]CCO", "bond_dissociation_enthalpy_kj_per_mol": 429}